# Enthalpies of isomers (calculated, gas phase, 298.15 K, ±0.009 eV)

## C12H16O2

| isomer | ΔH relative to the lowest isomer listed (eV) |
| --- | --- |
| OCCC/C(O)=C/Cc1ccccc1 | 0.000 |
| OCCC/C(O)=C\Cc1ccccc1 | 0.040 |

## C4H9NO2

| isomer | ΔH relative to the lowest isomer listed (eV) |
| --- | --- |
| C/N=C(\O)CCO | 0.000 |
| C/N=C(/O)CCO | 0.041 |